# Computed reaction thermochemistry (gas phase, 298.15 K, ±0.7 kcal/mol)

reaction,type,reaction enthalpy (kcal/mol)
[N-]=[N+]=NC1CCCCC1 + ClCl = [N-]=[N+]=NC1CCCC(Cl)C1 + Cl,chlorination of a saturated carbon,-31.2
[N-]=[N+]=NC1CCCCC1 + ClCl = [N-]=[N+]=NC1CCC(Cl)CC1 + Cl,chlorination of a saturated carbon,-31.5
[N-]=[N+]=NC1CCCCC1 + C#C = c1cn(C2CCCCC2)nn1,addition of acetylene to the azide,-65.8
[N-]=[N+]=NC1CCCCC1 + [H][H] = NC1CCCCC1 + N#N,reduction of the azide with hydrogen,-75.6
COc1nc(OC(C)=O)c[nH]1 + O = CC(=O)O + COc1nc(O)c[nH]1,hydrolysis of the C(=O)-O bond,-1.7
COc1nc(OC(C)=O)c[nH]1 + O[N+](=O)[O-] = COc1nc(OC(C)=O)c([N+](=O)[O-])[nH]1 + O,nitration of the aromatic ring with nitric acid,-28.0
COc1nc(OC(C)=O)c[nH]1 + ClCl = CC(=O)Oc1c[nH]c(OCCl)n1 + Cl,chlorination of a saturated carbon,-28.7
COc1nc(OC(C)=O)c[nH]1 + ClCl = COc1nc(OC(C)=O)c(Cl)[nH]1 + Cl,chlorination of the aromatic ring,-23.9